Bond lengths and angles, computed (gas phase, atoms numbered as in the SMILES, hydrogens last)

N#CCc1oc(S(N)(=O)=O)nc1N

bond,length (Å)
N1#C2,1.155
C2-C3,1.462
C3-C4,1.488
C4:O5,1.381
O5:C6,1.335
C6-S7,1.773
S7-N8,1.614
S7=O9,1.419
S7=O10,1.419
C6:N11,1.291
N11:C12,1.390
C12-N13,1.380
C12:C4,1.360

angle,value (degrees)
N1-C2-C3,176.9
C2-C3-C4,110.2
C3-C4-O5,116.1
C3-C4-C12,136.2
O5-C4-C12,107.7
C4-O5-C6,103.9
O5-C6-S7,117.8
O5-C6-N11,115.7
S7-C6-N11,126.5
C6-S7-N8,103.7
C6-S7-O9,106.6
C6-S7-O10,106.6
N8-S7-O9,108.0
N8-S7-O10,107.9

C=Cc1cc(Br)cc(CN)c1

bond,length (Å)
C1=C2,1.336
C2-C3,1.469
C3:C4,1.401
C4:C5,1.381
C5-Br6,1.892
C5:C7,1.391
C7:C8,1.390
C8-C9,1.508
C9-N10,1.461
C8:C11,1.394
C11:C3,1.394

angle,value (degrees)
C1-C2-C3,126.5
C2-C3-C4,122.3
C2-C3-C11,118.8
C4-C3-C11,119.0
C3-C4-C5,119.2
C4-C5-Br6,119.2
C4-C5-C7,122.0
Br6-C5-C7,118.8
C5-C7-C8,119.2
C7-C8-C9,120.2
C7-C8-C11,119.2
C9-C8-C11,120.6
C8-C9-N10,111.0
C8-C11-C3,121.5